## Calculated conformers of Nc1onc(OCc2cnncn2)c1Sc1n[nH]c(Br)n1 (isolated molecules, atoms numbered as in the SMILES, hydrogens last, ±0.004 eV)

| conformer | shape | relative energy (eV) |
| --- | --- | --- |
| 1 | H22-N1-C2-O3 24°; N4-C5-O6-C7 6°; C5-O6-C7-C8 80°; O6-C7-C8-C9 0°; C5-C14-S15-C16 81° | 0.000 |
| 2 | H22-N1-C2-O3 -160°; N4-C5-O6-C7 23°; C5-O6-C7-C8 78°; O6-C7-C8-C9 25°; C5-C14-S15-C16 79° | 0.015 |
| 3 | H22-N1-C2-O3 165°; N4-C5-O6-C7 27°; C5-O6-C7-C8 78°; O6-C7-C8-C9 -89°; C5-C14-S15-C16 77° | 0.017 |
| 4 | H22-N1-C2-O3 -162°; N4-C5-O6-C7 21°; C5-O6-C7-C8 136°; O6-C7-C8-C9 7°; C5-C14-S15-C16 58° | 0.039 |
| 5 | H22-N1-C2-O3 -151°; N4-C5-O6-C7 40°; C5-O6-C7-C8 78°; O6-C7-C8-C9 -81°; C5-C14-S15-C16 94° | 0.041 |